Conformers, computed (gas phase, atoms numbered as in the SMILES, hydrogens last, ±0.4 kJ/mol)

CN[C@@H]1CCN(P(C)C)C1:

| conformer | shape | relative energy (kJ/mol) |
| --- | --- | --- |
| 1 | C1-N2-C3-C4 -174°; C5-N6-P7-C8 50° | 0.0 |
| 2 | C1-N2-C3-C4 -175°; C5-N6-P7-C8 -158° | 0.3 |
| 3 | C1-N2-C3-C4 -71°; C5-N6-P7-C8 45° | 2.0 |
| 4 | C1-N2-C3-C4 58°; C5-N6-P7-C8 -160° | 8.4 |
| 5 | C1-N2-C3-C4 -180°; C5-N6-P7-C8 68° | 10.4 |

CN[C@@H]1CCN[C@@H](C)[C@@H](OC(=O)c2cccnn2)[C@](NC)(NO)C1:

| conformer | shape | relative energy (kJ/mol) |
| --- | --- | --- |
| 1 | C1-N2-C3-C4 -162°; C7-C9-O10-C11 -136°; C9-O10-C11-O12 4°; O10-C11-C13-C14 -7°; C9-C19-N20-C21 -61°; hydrogen bond N20-H···N6 2.23 Å; hydrogen bond O23-H···O12 2.05 Å | 0.0 |
| 2 | C1-N2-C3-C4 61°; C7-C9-O10-C11 -137°; C9-O10-C11-O12 -6°; O10-C11-C13-C14 164°; C9-C19-N20-C21 179°; hydrogen bond N20-H···N6 2.25 Å; hydrogen bond O23-H···O12 2.01 Å | 1.8 |
| 3 | C1-N2-C3-C4 -140°; C7-C9-O10-C11 -127°; C9-O10-C11-O12 5°; O10-C11-C13-C14 26°; C9-C19-N20-C21 -178°; hydrogen bond N22-H···N2 2.28 Å | 1.8 |
| 4 | C1-N2-C3-C4 -66°; C7-C9-O10-C11 -104°; C9-O10-C11-O12 -2°; O10-C11-C13-C14 -23°; C9-C19-N20-C21 175°; hydrogen bond O23-H···N20 2.17 Å | 8.8 |
| 5 | C1-N2-C3-C4 -79°; C7-C9-O10-C11 -125°; C9-O10-C11-O12 7°; O10-C11-C13-C14 -177°; C9-C19-N20-C21 -176° | 9.5 |

CN[C@@H]1CCN[C@@H](C)[C@H](OC(=O)c2cccnn2)[C@](NC)(NO)C1:

| conformer | shape | relative energy (kJ/mol) |
| --- | --- | --- |
| 1 | C1-N2-C3-C4 -158°; C7-C9-O10-C11 133°; C9-O10-C11-O12 -24°; O10-C11-C13-C14 162°; C9-C19-N20-C21 -169° | 0.0 |
| 2 | C1-N2-C3-C4 -66°; C7-C9-O10-C11 135°; C9-O10-C11-O12 -4°; O10-C11-C13-C14 -32°; C9-C19-N20-C21 -179°; hydrogen bond N20-H···N6 2.14 Å | 1.7 |
| 3 | C1-N2-C3-C4 -169°; C7-C9-O10-C11 91°; C9-O10-C11-O12 -7°; O10-C11-C13-C14 170°; C9-C19-N20-C21 -62° | 3.8 |
| 4 | C1-N2-C3-C4 -75°; C7-C9-O10-C11 133°; C9-O10-C11-O12 -9°; O10-C11-C13-C14 -7°; C9-C19-N20-C21 80°; hydrogen bond N20-H···O23 2.17 Å | 4.8 |
| 5 | C1-N2-C3-C4 -76°; C7-C9-O10-C11 125°; C9-O10-C11-O12 -14°; O10-C11-C13-C14 164°; C9-C19-N20-C21 59° | 7.1 |